**Bond strengths (computed, gas phase, 298.15 K, ±2 kJ/mol)**

CC(=O)Oc1cnccc1N(C)C:

bond,radicals formed,bond dissociation enthalpy (kJ/mol)
C-O,C[C]=O + CN(C)c1ccncc1[O],289
C-N,C[N]c1ccncc1OC(C)=O + [CH3],302
C-H,[CH2]N(C)c1ccncc1OC(C)=O + [H],381
C-C,[CH3] + CN(C)c1ccncc1O[C]=O,391
C-N,CC(=O)Oc1[c]ccnc1 + C[N]C,401
C-O,CC([O])=O + CN(C)c1[c]cncc1,403
C-H,[CH2]C(=O)Oc1cnccc1N(C)C + [H],413
C-H,CC(=O)Oc1cn[c]cc1N(C)C + [H],450
C-H,CC(=O)Oc1[c]nccc1N(C)C + [H],453
C-H,CC(=O)Oc1cnc[c]c1N(C)C + [H],471

CC(=O)Oc1cnccc1S:

bond,radicals formed,bond dissociation enthalpy (kJ/mol)
C-O,C[C]=O + [O]c1cnccc1S,296
S-H,CC(=O)Oc1cnccc1[S] + [H],350
C-S,CC(=O)Oc1[c]ccnc1 + [SH],371
C-C,[CH3] + O=[C]Oc1cnccc1S,393
C-H,[CH2]C(=O)Oc1cnccc1S + [H],412
C-O,CC([O])=O + Sc1[c]cncc1,417
C-H,CC(=O)Oc1[c]nccc1S + [H],450
C-H,CC(=O)Oc1cn[c]cc1S + [H],452
C-H,CC(=O)Oc1cnc[c]c1S + [H],474

CC(=O)Oc1cnccc1S(C)(=O)=O:

bond,radicals formed,bond dissociation enthalpy (kJ/mol)
C-S,CC(=O)Oc1cnccc1[S](=O)=O + [CH3],307
C-O,C[C]=O + CS(=O)(=O)c1ccncc1[O],329
C-S,CC(=O)Oc1[c]ccnc1 + C[S](=O)=O,341
C-C,[CH3] + CS(=O)(=O)c1ccncc1O[C]=O,407
C-H,[CH2]C(=O)Oc1cnccc1S(C)(=O)=O + [H],416
C-O,CC([O])=O + CS(=O)(=O)c1[c]cncc1,425
C-H,[CH2]S(=O)(=O)c1ccncc1OC(C)=O + [H],436
C-H,CC(=O)Oc1[c]nccc1S(C)(=O)=O + [H],454
C-H,CC(=O)Oc1cn[c]cc1S(C)(=O)=O + [H],455
C-H,CC(=O)Oc1cnc[c]c1S(C)(=O)=O + [H],478